**Acidities, calculated (isolated molecules, 298.15 K, ±0.5 kcal/mol)**

CC(C)CCc1cccc(C(=O)O)c1:

| ion formed | atom | deprotonation enthalpy (kcal/mol) |
| --- | --- | --- |
| CC(C)CCc1cccc(C(=O)[O-])c1 | O | 339.9 |

NCc1ccc2cc([N+](=O)[O-])oc2c1:

| ion formed | atom | deprotonation enthalpy (kcal/mol) |
| --- | --- | --- |
| [NH-]Cc1ccc2cc([N+](=O)[O-])oc2c1 | N | 375.6 |

CC(C)(C)c1c[nH]c2cc(C(=O)O)ccc12:

| ion formed | atom | deprotonation enthalpy (kcal/mol) |
| --- | --- | --- |
| CC(C)(C)c1c[n-]c2cc(C(=O)O)ccc12 | N | 340.6 |
| CC(C)(C)c1c[nH]c2cc(C(=O)[O-])ccc12 | O | 342.1 |

c1nnc2c(n1)NC1CCC21:

| ion formed | atom | deprotonation enthalpy (kcal/mol) |
| --- | --- | --- |
| c1nnc2c(n1)[N-]C1CCC21 | N | 343.0 |

CC(=O)NC1CCN(C)C(=O)C1:

| ion formed | atom | deprotonation enthalpy (kcal/mol) |
| --- | --- | --- |
| CC(=O)[N-]C1CCN(C)C(=O)C1 | N | 350.8 |
| CC(=O)NC1[CH-]C(=O)N(C)CC1 | C | 363.7 |
| [CH2-]C(=O)NC1CCN(C)C(=O)C1 | C | 369.8 |

CC(=O)NC1CC(C)C(=O)O1:

| ion formed | atom | deprotonation enthalpy (kcal/mol) |
| --- | --- | --- |
| CC(=O)[N-]C1CC(C)C(=O)O1 | N | 344.3 |
| CC(=O)NC1C[C-](C)C(=O)O1 | C | 360.0 |
| [CH2-]C(=O)NC1CC(C)C(=O)O1 | C | 364.6 |

CC(=O)N=CC1CCC1:

| ion formed | atom | deprotonation enthalpy (kcal/mol) |
| --- | --- | --- |
| [CH2-]C(=O)N=CC1CCC1 | C | 363.8 |